Computed tautomers (isolated molecules, 298.15 K, from a machine-learned potential, ±1.7 kJ/mol)

tautomer A	tautomer B	ΔH (A to B) (kJ/mol)	ΔG (A to B) (kJ/mol)
COC(O)C(O)=CB(O)O	COC(O)C(=O)CB(O)O	-44	-42
COC(O)=C(O)CB(O)O	COC(O)C(=O)CB(O)O	-69	-65
COC(=O)C(O)CB(O)O	COC(O)C(=O)CB(O)O	51	52
COC(O)=C(O)CO	COC(O)C(=O)CO	-48	-48
COC(O)C(O)C=O	COC(O)C(=O)CO	-3	-5
COC(=O)C(O)CO	COC(O)C(=O)CO	66	64
COC(O)C(O)=CO	COC(O)C(=O)CO	-32	-34
COC(O)=C(C)O	COC(O)C(C)=O	-55	-55
C=C(O)C(O)OC	COC(O)C(C)=O	-48	-52
COC(=O)C(C)O	COC(O)C(C)=O	57	55
COCC(O)=C(O)OC(F)(F)F	COCC(=O)C(O)OC(F)(F)F	-49	-51
COCC(O)C(=O)OC(F)(F)F	COCC(=O)C(O)OC(F)(F)F	36	37
COC=C(O)C(O)OC(F)(F)F	COCC(=O)C(O)OC(F)(F)F	-29	-27
COCC(=O)C(O)CF	COCC(O)C(=O)CF	5	5
COCC(O)C(O)=CF	COCC(O)C(=O)CF	-38	-38
COCC(O)=C(O)CF	COCC(O)C(=O)CF	-29	-30
COC=C(O)C(O)CF	COCC(O)C(=O)CF	-28	-27
COCCC(O)C(O)=CF	COCCC(=O)C(O)CF	-57	-57
COCC=C(O)C(O)CF	COCCC(=O)C(O)CF	-38	-36
COCCC(O)C(=O)CF	COCCC(=O)C(O)CF	-2	0
COCCC(O)=C(O)CF	COCCC(=O)C(O)CF	-32	-29